# Vibrations, computed (isolated molecules, harmonic)

## NC(=O)[C@H]1CCCC[C@@H]1C(O)(O)c1c[nH]nn1, C10H16N4O3

Harmonic vibrations (cm^-1): 57, 69, 93, 99, 105, 156, 161, 198, 222, 259, 284, 287, 297, 331, 353, 395, 404, 456, 484, 498, 501, 554, 589, 592, 604, 622, 647, 676, 710, 760, 781, 810, 834, 864, 870, 906, 940, 976, 980, 987, 1027, 1060, 1070, 1073, 1077, 1096, 1112, 1119, 1131, 1134, 1165, 1170, 1237, 1255, 1263, 1270, 1298, 1305, 1319, 1325, 1337, 1369, 1372, 1378, 1381, 1392, 1402, 1428, 1445, 1492, 1493, 1499, 1501, 1510, 1604, 1648, 1744, 3012, 3019, 3023, 3028, 3038, 3064, 3077, 3080, 3090, 3105, 3302, 3532, 3667, 3669, 3746, 3816
Zero-point energy: 724.8 kJ/mol
Entropy at 298.15 K (vibrations below 60 cm^-1 counted as 60): 513.3 J/(mol K)
Rotational constants (GHz): 0.630, 0.417, 0.359

## NC(=O)[C@H]1CCCC[C@H]1COc1cnccc1/C=N/O, C14H19N3O3

Harmonic vibrations (cm^-1): 9, 26, 39, 62, 78, 96, 112, 132, 137, 159, 196, 217, 225, 256, 268, 311, 335, 337, 349, 371, 421, 427, 435, 455, 482, 502, 533, 557, 585, 587, 644, 653, 685, 752, 769, 789, 820, 840, 849, 865, 896, 899, 909, 922, 939, 969, 981, 989, 996, 1011, 1048, 1062, 1082, 1087, 1100, 1115, 1132, 1157, 1170, 1180, 1227, 1238, 1253, 1262, 1270, 1287, 1290, 1298, 1314, 1320, 1327, 1337, 1367, 1381, 1392, 1397, 1403, 1424, 1438, 1454, 1454, 1488, 1491, 1496, 1506, 1517, 1534, 1604, 1629, 1641, 1680, 1748, 3010, 3014, 3021, 3025, 3035, 3041, 3057, 3075, 3078, 3084, 3091, 3098, 3151, 3185, 3192, 3212, 3595, 3731, 3838
Zero-point energy: 855.4 kJ/mol
Entropy at 298.15 K (vibrations below 60 cm^-1 counted as 60): 588.1 J/(mol K)
Rotational constants (GHz): 0.541, 0.228, 0.181

## NC(=O)[C@H]1CCCC[C@@H]1COc1cnccc1/C=N/O, C14H19N3O3

Harmonic vibrations (cm^-1): 24, 48, 64, 68, 80, 102, 115, 127, 144, 165, 184, 206, 226, 268, 300, 320, 336, 359, 367, 380, 401, 434, 478, 482, 487, 494, 523, 571, 593, 643, 651, 666, 697, 765, 774, 797, 830, 840, 844, 870, 891, 907, 913, 920, 943, 959, 978, 994, 1008, 1012, 1027, 1071, 1084, 1092, 1112, 1120, 1125, 1164, 1173, 1201, 1234, 1235, 1257, 1272, 1276, 1277, 1282, 1302, 1306, 1323, 1334, 1346, 1371, 1376, 1382, 1390, 1401, 1420, 1436, 1442, 1462, 1491, 1493, 1498, 1509, 1516, 1538, 1603, 1636, 1646, 1679, 1755, 3014, 3017, 3021, 3024, 3028, 3037, 3050, 3067, 3069, 3076, 3080, 3089, 3121, 3180, 3196, 3206, 3514, 3684, 3830
Zero-point energy: 856.6 kJ/mol
Entropy at 298.15 K (vibrations below 60 cm^-1 counted as 60): 582.6 J/(mol K)
Rotational constants (GHz): 0.516, 0.224, 0.205

## NC(=O)[C@H]1CCCC[C@H]1NC(=O)c1nc2c([nH]1)CCO2, C13H18N4O3

Harmonic vibrations (cm^-1): 24, 44, 52, 61, 98, 106, 137, 148, 169, 199, 218, 238, 255, 276, 320, 337, 345, 389, 410, 445, 480, 512, 542, 568, 571, 598, 611, 631, 643, 656, 671, 709, 726, 741, 775, 782, 804, 846, 852, 858, 880, 923, 935, 938, 947, 995, 1006, 1026, 1051, 1056, 1080, 1090, 1103, 1138, 1152, 1162, 1170, 1183, 1205, 1235, 1247, 1264, 1266, 1281, 1300, 1312, 1334, 1351, 1364, 1365, 1373, 1384, 1396, 1401, 1405, 1408, 1458, 1486, 1487, 1497, 1501, 1502, 1513, 1522, 1550, 1589, 1635, 1661, 1703, 1748, 3007, 3016, 3022, 3030, 3035, 3041, 3067, 3080, 3084, 3089, 3094, 3105, 3122, 3153, 3510, 3591, 3652, 3675
Zero-point energy: 836.2 kJ/mol
Entropy at 298.15 K (vibrations below 60 cm^-1 counted as 60): 563.0 J/(mol K)
Rotational constants (GHz): 0.634, 0.175, 0.160

## NC(=O)[C@H]1CCCC[C@@H]1Nc1cnccn1, C11H16N4O

Harmonic vibrations (cm^-1): 23, 35, 52, 83, 114, 141, 176, 202, 255, 267, 275, 319, 325, 400, 423, 425, 434, 478, 484, 549, 570, 592, 639, 645, 718, 758, 767, 798, 840, 842, 863, 873, 901, 923, 932, 974, 975, 1018, 1024, 1063, 1074, 1076, 1093, 1112, 1118, 1154, 1165, 1188, 1233, 1238, 1256, 1273, 1300, 1313, 1316, 1348, 1364, 1371, 1377, 1380, 1390, 1414, 1430, 1443, 1493, 1493, 1502, 1510, 1512, 1552, 1590, 1627, 1636, 1755, 3020, 3026, 3035, 3049, 3053, 3069, 3079, 3081, 3089, 3104, 3150, 3176, 3207, 3599, 3632, 3739
Zero-point energy: 714.0 kJ/mol
Entropy at 298.15 K (vibrations below 60 cm^-1 counted as 60): 503.3 J/(mol K)
Rotational constants (GHz): 0.858, 0.388, 0.325

## NC(=O)[C@H]1CCCC[C@H]1OC(=O)c1cccc2cnccc12, C17H18N2O3

Harmonic vibrations (cm^-1): 19, 29, 39, 47, 70, 94, 113, 130, 153, 176, 188, 204, 225, 239, 278, 325, 330, 370, 396, 403, 419, 453, 477, 484, 499, 517, 539, 570, 578, 632, 643, 664, 682, 739, 767, 778, 794, 804, 811, 836, 844, 856, 862, 894, 908, 931, 945, 948, 972, 978, 1001, 1010, 1038, 1045, 1059, 1060, 1081, 1093, 1101, 1104, 1147, 1160, 1182, 1204, 1218, 1234, 1242, 1253, 1280, 1282, 1300, 1315, 1340, 1352, 1356, 1369, 1375, 1386, 1398, 1405, 1412, 1415, 1422, 1464, 1484, 1492, 1492, 1496, 1508, 1532, 1618, 1628, 1629, 1665, 1760, 1767, 3015, 3024, 3031, 3042, 3061, 3081, 3083, 3090, 3098, 3109, 3145, 3179, 3188, 3198, 3210, 3245, 3608, 3748
Zero-point energy: 861.2 kJ/mol
Entropy at 298.15 K (vibrations below 60 cm^-1 counted as 60): 590.3 J/(mol K)
Rotational constants (GHz): 0.557, 0.166, 0.150